Electron affinities of radicals (computed, gas phase, 298.15 K, ±0.5 kcal/mol):

| radical | anion | electron affinity (kcal/mol) |
| --- | --- | --- |
| [C]#CN1CCN(N)CC1 | [C-]#CN1CCN(N)CC1 | 47.9 |
| C#CN1CCN([NH])CC1 | C#CN1CCN([NH-])CC1 | 10.5 |